Computed positions (Å), relaxed molecules. Atoms in no particular order

atom  x (Å)   y (Å)   z (Å)
H1    0.016   -0.986  -1.741
O2    -3.511  -0.624  -0.344
N3    0.475   0.539   1.160
C4    -0.036  0.211   0.046
Cl5   1.279   0.945   -2.186
H6    -1.710  1.032   -1.057
C7    -1.497  0.498   -0.132
H8    2.247   1.180   2.007
C9    0.683   -0.380  -1.138
N10   -2.310  -0.763  -0.206
C11   1.897   0.354   1.392
H12   -1.884  1.057   0.713
H13   2.036   -0.563  1.965
O14   -1.723  -1.832  -0.121
H15   1.538   -0.977  -0.846
H16   2.504   0.311   0.487

Bonds of each atom but hydrogen, with their lengths:
O2: N10 1.217
N3: C4 1.269, C11 1.453
C4: N3 1.269, C7 1.500, C9 1.506
Cl5: C9 1.791
C7: C4 1.500, H6 1.089, N10 1.502, H12 1.085
C9: H1 1.084, C4 1.506, Cl5 1.791, H15 1.083
N10: O2 1.217, C7 1.502, O14 1.223
C11: N3 1.453, H8 1.088, H13 1.090, H16 1.091
O14: N10 1.223

Double bonds: N3=C4, N10=O14

SMILES: C/N=C(\CCl)C[N+](=O)[O-]

Atoms in the order of the SMILES: C11, N3, C4, C9, Cl5, C7, N10, O14, O2

---

atom  x (Å)   y (Å)   z (Å)
H1    1.088   -2.395  -3.562
H2    -2.195  -0.657  -0.268
N3    0.355   -1.814  -1.716
C4    -2.602  0.984   1.046
C5    0.157   -1.593  0.647
C6    0.780   -1.211  -0.676
C7    0.882   -1.473  -3.024
H8    0.885   1.168   -2.129
H9    0.943   -1.862  1.355
C10   1.815   -0.106  -0.633
H11   2.677   -0.387  -1.238
C12   1.261   1.238   -1.110
F13   -2.851  2.743   2.584
C14   -0.953  1.374   2.777
H15   2.172   -0.003  0.393
C16   -0.219  0.290   2.302
C17   -0.654  -0.451  1.208
H18   -0.626  1.955   3.626
H19   2.038   2.002   -1.087
H20   -3.533  1.270   0.579
C21   -2.132  1.700   2.135
H22   0.704   0.019   2.798
H23   0.441   1.567   -0.472
H24   1.785   -0.859  -3.019
H25   -0.472  -2.465  0.477
H26   0.109   -0.942  -3.581
C27   -1.852  -0.090  0.587

Bonds of each atom but hydrogen, with their lengths:
N3: C6 1.275, C7 1.451
C4: H20 1.080, C21 1.385, C27 1.388
C5: C6 1.511, H9 1.092, C17 1.509, H25 1.089
C6: N3 1.275, C5 1.511, C10 1.515
C7: H1 1.087, N3 1.451, H24 1.092, H26 1.091
C10: C6 1.515, H11 1.090, C12 1.530, H15 1.091
C12: H8 1.088, C10 1.530, H19 1.090, H23 1.090
F13: C21 1.344
C14: C16 1.393, H18 1.079, C21 1.381
C16: C14 1.393, C17 1.391, H22 1.082
C17: C5 1.509, C16 1.391, C27 1.397
C21: C4 1.385, F13 1.344, C14 1.381
C27: H2 1.082, C4 1.388, C17 1.397

Double bond: N3=C6
Aromatic bonds: C4:C21, C4:C27, C14:C16, C14:C21, C16:C17, C17:C27

SMILES: CC/C(Cc1ccc(F)cc1)=N\C

Atoms in the order of the SMILES: C12, C10, C6, C5, C17, C16, C14, C21, F13, C4, C27, N3, C7